Torsional energies, computed (gas phase, the rest relaxed at each angle, atoms numbered as in the SMILES, hydrogens last, machine-learned potential, ±0.1 kcal/mol)

**ClC/C=C/c1ccccc1**

Cl1-C2-C3-C4 angle (degrees): torsional energy (kcal/mol)
- 0: 0.9
- 30: 1.7
- 60: 2.6
- 90: 0.9
- 120: 0.0
- 150: 1.3
- 180: 2.9
- 210: 1.3
- 240: 0.0
- 270: 0.9
- 300: 2.6
- 330: 1.7

**CC(=O)N/C=C/Br**

C1-C2-N4-C5 angle (degrees): torsional energy (kcal/mol)
- 0: 1.3
- 30: 2.5
- 60: 6.7
- 90: 12.7
- 120: 7.8
- 150: 1.9
- 180: 0.0
- 210: 1.9
- 240: 7.8
- 270: 12.7
- 300: 6.7
- 330: 2.5

**NC(=O)c1c[nH]c2ccccc12**

N1-C2-C4-C5 angle (degrees): torsional energy (kcal/mol)
- 0: 0.7
- 30: 0.9
- 60: 3.3
- 90: 5.5
- 120: 3.2
- 150: 0.4
- 180: 0.4
- 210: 0.4
- 240: 3.2
- 270: 5.5
- 300: 3.3
- 330: 0.9